**Computed proton affinities of CC(=O)Oc1cccc2ccc(O)cc12 (isolated molecules, 298.15 K, ±0.6 kcal/mol)**

{"ion_formed": "CC(=O)[OH+]c1cccc2ccc(O)cc12", "atom": "O", "proton_affinity_kcal_per_mol": 185.7}
{"ion_formed": "CC(=O)Oc1cccc2ccc([OH2+])cc12", "atom": "O", "proton_affinity_kcal_per_mol": 180.4}